Calculated electron affinities of radicals (isolated molecules, 298.15 K, machine-learned potential, ±0.6 kcal/mol)

{"radical": "CC(C)(C)COC(=O)N[CH]S(C)(=O)=O", "anion": "CC(C)(C)COC(=O)N[CH-]S(C)(=O)=O", "electron_affinity_kcal_per_mol": 46.8}
{"radical": "CC(C)(C)COC(=O)NC[O]", "anion": "CC(C)(C)COC(=O)NC[O-]", "electron_affinity_kcal_per_mol": 57.6}
{"radical": "[CH2]S(=O)(=O)CNC(=O)OCC(C)(C)C", "anion": "[CH2-]S(=O)(=O)CNC(=O)OCC(C)(C)C", "electron_affinity_kcal_per_mol": 59.1}
{"radical": "CC(C)(C)COC(=O)[N]CO", "anion": "CC(C)(C)COC(=O)[N-]CO", "electron_affinity_kcal_per_mol": 69.3}
{"radical": "CC(C)(C)COC(=O)[N]CS(C)(=O)=O", "anion": "CC(C)(C)COC(=O)[N-]CS(C)(=O)=O", "electron_affinity_kcal_per_mol": 82.6}